Distorted molecules: computed positions (Å), displacements from the relaxed shape (Å), forces (eV/Å, ±0.009) and work on the way back, half of force times distance (eV); atoms in the order of the SMILES, hydrogens last

C=C(CF)CO/C=C/C#N

atom x y z dx dy dz Fx Fy Fz work
C1 0.875 -0.230 2.598 0.000 0.000 0.000 -0.403 -2.625 7.211 0.000
C2 0.939 0.189 1.448 -0.005 -0.037 0.100 0.523 3.672 -10.067 0.573
C3 1.830 1.368 0.970 0.000 0.000 0.000 -0.224 -0.723 0.933 0.000
F4 2.698 0.963 -0.040 0.000 0.000 0.000 -0.272 -0.127 0.190 0.000
C5 0.146 -0.385 0.243 0.000 0.000 0.000 0.193 -0.048 1.170 0.000
O6 -0.685 0.640 -0.311 0.000 0.000 0.000 0.204 0.023 0.258 0.000
C7 -1.450 0.291 -1.349 0.000 0.000 0.000 0.027 -0.046 0.018 0.000
C8 -1.529 -0.921 -1.925 0.000 0.000 0.000 0.001 -0.022 -0.011 0.000
C9 -2.412 -1.113 -3.026 0.000 0.000 0.000 0.014 0.008 0.013 0.000
N10 -3.128 -1.285 -3.921 0.000 0.000 0.000 0.001 -0.002 -0.001 0.000
H11 0.205 -1.033 2.868 0.000 0.000 0.000 0.025 -0.054 0.145 0.000
H12 1.489 0.194 3.381 0.000 0.000 0.000 -0.039 -0.054 0.139 0.000
H13 1.251 2.202 0.576 0.000 0.000 0.000 -0.134 -0.173 0.043 0.000
H14 2.428 1.698 1.818 0.000 0.000 0.000 0.119 0.135 -0.063 0.000
H15 -0.476 -1.200 0.615 0.000 0.000 0.000 -0.123 -0.089 -0.137 0.000
H16 0.806 -0.763 -0.543 0.000 0.000 0.000 0.108 0.097 0.167 0.000
H17 -2.041 1.122 -1.705 0.000 0.000 0.000 0.001 0.011 -0.001 0.000
H18 -0.952 -1.771 -1.596 0.000 0.000 0.000 -0.021 0.018 -0.007 0.000

Sum of the work: 0.573 eV. Energy above the relaxed shape: 0.533 eV

O=[N+]([O-])OCc1ccco1

atom x y z dx dy dz Fx Fy Fz work
O1 -0.303 3.439 -0.949 -0.011 -0.020 0.014 0.644 1.345 -1.383 0.027
N2 -0.360 2.573 -0.167 0.032 -0.005 -0.007 -3.158 -2.100 2.607 0.054
O3 -1.386 2.144 0.416 -0.010 -0.005 0.025 1.547 0.589 -0.884 0.020
O4 0.812 1.980 0.175 -0.034 -0.021 0.008 1.596 0.428 -0.450 0.033
C5 0.739 0.825 1.038 0.013 -0.016 0.011 -0.442 0.153 0.483 0.001
C6 0.305 -0.364 0.284 0.013 0.005 -0.016 -2.766 -0.413 0.516 0.023
C7 -0.946 -0.994 0.139 -0.040 -0.007 -0.007 3.813 -0.108 -0.687 0.073
C8 -0.653 -2.140 -0.686 0.017 -0.026 0.014 -0.776 0.926 0.297 0.017
C9 0.652 -2.089 -1.017 0.000 -0.001 -0.021 -0.555 1.136 1.218 0.013
O10 1.237 -0.998 -0.404 -0.022 0.037 -0.009 1.026 -1.392 -1.064 0.032
H11 1.774 0.707 1.408 0.031 -0.019 0.016 -0.586 0.206 -0.274 0.013
H12 0.043 1.072 1.851 -0.013 0.008 0.001 0.367 -0.316 -0.231 0.004
H13 -1.830 -0.673 0.567 0.010 -0.009 -0.006 -1.527 0.424 0.650 0.011
H14 -1.375 -2.842 -1.031 0.010 -0.002 0.012 -0.161 -0.424 -0.133 0.001
H15 1.246 -2.769 -1.541 -0.041 -0.049 0.047 0.976 -0.454 -0.662 0.024

Sum of the work: 0.349 eV. Energy above the relaxed shape: 0.349 eV